Conformers, calculated (gas phase, atoms numbered as in the SMILES, hydrogens last, ±0.1 kcal/mol):

C1C[C@H]2SCC[C@H]2[C@@H](SC[C@@]23CCCS[C@H]2CCOOC3)C1

| conformer | shape | ΔE (kcal/mol) |
| --- | --- | --- |
| 1 | C7-C8-S9-C10 -163°; C8-S9-C10-C11 168°; S9-C10-C11-C12 45°; S4 on C3 equatorial; C6 on C7 axial; S9 on C8 equatorial; C10 on C11 axial; C21 on C11 equatorial; C17 on C16 equatorial | 0.00 |
| 2 | C7-C8-S9-C10 -159°; C8-S9-C10-C11 120°; S9-C10-C11-C12 50°; S4 on C3 equatorial; C6 on C7 axial; S9 on C8 equatorial; C10 on C11 axial; C21 on C11 equatorial; C17 on C16 equatorial | 0.40 |
| 3 | C7-C8-S9-C10 -76°; C8-S9-C10-C11 167°; S9-C10-C11-C12 43° | 1.60 |
| 4 | C7-C8-S9-C10 -171°; C8-S9-C10-C11 166°; S9-C10-C11-C12 43° | 1.94 |
| 5 | C7-C8-S9-C10 -156°; C8-S9-C10-C11 178°; S9-C10-C11-C12 -74°; S4 on C3 equatorial; C6 on C7 axial; S9 on C8 equatorial; C10 on C11 axial; C21 on C11 equatorial; C17 on C16 equatorial | 4.02 |

C1C[C@H]2SCC[C@H]2[C@H]2COCS[C@@H]2C1

| conformer | shape | ΔE (kcal/mol) |
| --- | --- | --- |
| 1 | C7 on C8 equatorial; C14 on C13 equatorial | 0.00 |
| 2 | differs in other angles | 0.20 |
| 3 | C7 on C8 equatorial; C14 on C13 equatorial | 2.10 |

C1C[C@H]2SCC[C@H]2[C@@H]2COCS[C@@H]2C1

| conformer | shape | ΔE (kcal/mol) |
| --- | --- | --- |
| 1 | C7 on C8 equatorial; C14 on C13 axial | 0.00 |
| 2 | C7 on C8 equatorial; C14 on C13 axial | 0.47 |
| 3 | differs in other angles | 1.11 |
| 4 | differs in other angles | 2.41 |

C1N[C@H]2OCC[C@@H]3SCC[C@H]3[C@H]2O1

| conformer | shape | ΔE (kcal/mol) |
| --- | --- | --- |
| 1 | differs in other angles | 0.00 |
| 2 | differs in other angles | 1.26 |
| 3 | differs in other angles | 2.45 |